# Geometry, computed (isolated molecules, Å, at the energy minimum)

17
C5H10N2
H -1.553 -0.230 -1.763
H 0.883 -1.728 -0.138
C 1.243 0.483 1.461
C -0.924 1.695 1.438
H 1.503 -0.546 -1.274
C -0.343 0.010 -0.362
H -0.532 2.151 2.345
H 0.689 -2.117 -2.675
H 1.525 1.014 2.360
H -1.872 1.209 1.659
C 0.057 0.709 0.880
C 0.591 -1.043 -0.939
H -0.616 -2.469 -1.774
N -0.018 -1.714 -2.079
H 1.960 -0.220 1.064
H -1.140 2.472 0.707
N -1.453 0.323 -0.909
SMILES: C=C(C)C(=N)CN

20
C9H9NO
H -2.562 3.388 -1.703
C 0.253 2.360 -0.115
C -0.982 0.471 -0.988
N 2.078 -4.241 1.551
C -1.814 2.715 -1.310
C -0.709 3.219 -0.628
C 1.642 -2.016 0.827
H 1.115 2.729 0.422
C 1.238 -3.289 1.395
H -1.064 -0.593 -1.158
H 2.675 -1.883 0.541
H -0.297 -1.150 0.948
C 0.746 -1.036 0.674
H -0.597 4.285 -0.490
H -2.788 0.946 -2.033
H 0.185 -3.376 1.675
C -1.943 1.345 -1.489
O 1.103 0.190 0.216
C 0.103 0.990 -0.292
H 1.618 -5.052 1.957
SMILES: N=C/C=C/Oc1ccccc1

30
C12H15NO2
H -2.924 -0.088 -1.139
C 2.907 2.070 1.524
H 3.214 2.321 2.530
H -3.209 -2.143 0.197
C -2.204 -1.774 -0.036
H 0.565 -0.805 -1.079
C 3.112 2.355 -0.854
H -1.567 -1.996 0.829
H 4.288 3.424 0.591
H -0.893 1.176 -1.221
C -1.615 -3.804 -1.016
C 3.511 2.690 0.436
C 0.385 -0.207 -0.185
O -1.696 -2.408 -1.190
H 3.581 2.828 -1.705
C -2.267 -0.293 -0.296
H -1.046 2.017 1.349
H 0.324 -0.887 0.665
C 1.503 0.777 0.032
H 1.448 0.633 2.171
H 1.813 1.146 -2.058
C -2.605 0.568 0.934
C 2.115 1.407 -1.052
C 1.910 1.120 1.321
O -3.536 0.653 1.691
H -1.215 -4.224 -1.934
C -0.940 0.519 -0.352
H -2.601 -4.235 -0.821
N -1.407 1.220 0.851
H -0.951 -4.059 -0.184
SMILES: COC[C@H]1C(=O)N[C@H]1Cc1ccccc1

28
C9H16O3
H -1.445 1.020 -2.510
H -1.762 1.107 0.555
C 1.544 0.386 1.112
H -0.443 2.239 0.883
C 0.779 -0.087 -0.119
C 0.869 1.972 -1.510
H 1.480 2.485 -0.771
H 1.528 1.467 -2.218
H -1.907 -0.961 0.560
O 1.846 -0.688 1.880
C -0.891 0.278 -1.934
O 1.874 1.495 1.418
C 1.339 -1.887 1.264
O -1.374 -2.649 1.630
H 1.570 -0.371 -0.826
H 0.291 2.715 -2.061
H -1.533 2.508 -0.476
C -0.077 0.970 -0.841
H 1.026 -2.558 2.055
C -1.008 1.743 0.096
H -0.238 -0.261 -2.623
C 0.193 -1.422 0.371
H 2.141 -2.344 0.683
C -1.089 -1.331 1.178
H 0.034 -2.121 -0.449
H -2.176 -2.626 2.153
H -0.959 -0.649 2.024
H -1.611 -0.431 -1.526
SMILES: CC(C)(C)[C@H]1C(=O)OC[C@H]1CO